Conformers, calculated (isolated molecules, atoms numbered as in the SMILES, hydrogens last, ±0.1 kcal/mol)

CN(C)c1ncn(C(=O)N[C@H]2C[C@]3(F)NCCC[C@H]3N2)n1:

conformer: shape, ΔE (kcal/mol)
1: C1-N2-C4-N5 -28°; C6-N7-C8-O9 -2°; N7-C8-N10-C11 -177°; C8-N10-C11-C12 79°; C12 on C13 equatorial; F14 on C13 axial; N20 on C19 equatorial, 0.00
2: C1-N2-C4-N5 -170°; C6-N7-C8-O9 -1°; N7-C8-N10-C11 -180°; C8-N10-C11-C12 124°; C12 on C13 equatorial; F14 on C13 axial; N20 on C19 equatorial, 0.25
3: C1-N2-C4-N5 27°; C6-N7-C8-O9 -2°; N7-C8-N10-C11 172°; C8-N10-C11-C12 63°; C12 on C13 equatorial; F14 on C13 axial; N20 on C19 equatorial, 2.28
4: C1-N2-C4-N5 -169°; C6-N7-C8-O9 -1°; N7-C8-N10-C11 176°; C8-N10-C11-C12 67°; C12 on C13 equatorial; F14 on C13 axial; N20 on C19 equatorial, 2.39
5: C1-N2-C4-N5 -27°; C6-N7-C8-O9 -1°; N7-C8-N10-C11 174°; C8-N10-C11-C12 119°; C12 on C13 equatorial; F14 on C13 axial; N20 on C19 equatorial, 4.64

CN(C)c1ncn(C(=O)N[C@H]2C[C@]3(F)NCCC[C@@H]3N2)n1:

1: C1-N2-C4-N5 -28°; C6-N7-C8-O9 -1°; N7-C8-N10-C11 174°; C8-N10-C11-C12 177°, 0.00
2: C1-N2-C4-N5 -171°; C6-N7-C8-O9 -2°; N7-C8-N10-C11 -178°; C8-N10-C11-C12 77°; C12 on C13 axial; F14 on C13 equatorial; N20 on C19 equatorial, 0.27
3: C1-N2-C4-N5 28°; C6-N7-C8-O9 0°; N7-C8-N10-C11 -179°; C8-N10-C11-C12 78°; C12 on C13 axial; F14 on C13 equatorial; N20 on C19 equatorial, 0.29
4: C1-N2-C4-N5 -170°; C6-N7-C8-O9 -1°; N7-C8-N10-C11 -177°; C8-N10-C11-C12 -64°; hydrogen bond N20-H···O9 2.27 Å, 0.37

CN(C)c1ncn(C(=O)N[C@H]2C[C@@]3(F)NCCC[C@H]3N2)n1:

1: C1-N2-C4-N5 -169°; C6-N7-C8-O9 -4°; N7-C8-N10-C11 169°; C8-N10-C11-C12 174°; hydrogen bond N10-H···N15 2.29 Å, 0.00
2: C1-N2-C4-N5 28°; C6-N7-C8-O9 0°; N7-C8-N10-C11 178°; C8-N10-C11-C12 107°, 2.44
3: C1-N2-C4-N5 -170°; C6-N7-C8-O9 -1°; N7-C8-N10-C11 180°; C8-N10-C11-C12 95°, 2.48
4: C1-N2-C4-N5 28°; C6-N7-C8-O9 1°; N7-C8-N10-C11 170°; C8-N10-C11-C12 63°; C12 on C13 equatorial; F14 on C13 axial; N20 on C19 axial, 2.49
5: C1-N2-C4-N5 170°; C6-N7-C8-O9 0°; N7-C8-N10-C11 -177°; C8-N10-C11-C12 -64°; hydrogen bond N20-H···O9 2.28 Å, 4.05